Bonds broken and formed, calculated (gas phase, 298.15 K, bond dissociation enthalpies in kJ/mol, from a machine-learned potential, ±2 kJ/mol)

CC(=O)CCC(C)F + N → CC(N)F + CCC(C)=O
Broken: C-C in CC(=O)CCC(C)F 386, N-H in N 449
Formed: C-N in CC(N)F 399, C-H in CCC(C)=O 425
ΔH = 835 - 824 = 11 kJ/mol